Calculated geometry (isolated molecules, Å, at the energy minimum)

32
C13H18O
C 2.1689 -0.5919 -0.5156
H -3.8393 -0.8680 -1.3267
H -3.7784 1.0902 -0.0432
H -2.1941 1.1949 -2.6260
H -1.7738 -0.3267 -0.0487
C 0.6557 -0.5931 1.3319
C -0.3851 1.9976 -0.1382
H -1.3374 -0.8275 -1.6853
H -1.2688 3.1186 -1.7739
H -4.2741 1.8975 -1.5327
C 3.0599 -1.3759 0.2136
H -0.2813 -0.2987 1.7878
H 1.2860 -1.6760 3.0655
C -1.3800 0.0259 -1.0090
H 3.9972 -1.6773 -0.2364
H 3.2443 -3.5493 2.6325
H 4.0521 -2.0955 3.2009
H -0.6764 1.8305 0.9009
H 0.4380 2.7106 -0.1358
O -4.3236 -0.1065 -1.6518
C -1.5912 2.4669 -0.9628
C 3.7171 -2.6227 2.3074
H 2.4243 -0.2919 -1.5244
H 0.4502 0.8538 -1.7447
C -2.2432 1.1820 -1.5359
C 1.5428 -1.3739 2.0577
C -3.7006 1.0599 -1.1376
H -2.2975 3.0380 -0.3582
C 0.9538 -0.1870 0.0277
H 4.5958 -2.8798 1.7192
C 2.7625 -1.7797 1.5104
C -0.0036 0.6549 -0.7687
SMILES: Cc1ccc([C@@H]2CC[C@H](CO)C2)cc1